Relaxed molecules: calculated positions (Å); atoms in the order of the SMILES, hydrogens last

CC(=O)C/C=C\S

Bonds of each atom but hydrogen, with their lengths:
C1: C2 1.505, H8 1.091, H9 1.090, H10 1.085
C2: C1 1.505, O3 1.213, C4 1.518
O3: C2 1.213
C4: C2 1.518, C5 1.504, H11 1.090, H12 1.090
C5: C4 1.504, C6 1.339, H13 1.081
C6: C5 1.339, S7 1.749, H14 1.082
S7: C6 1.749, H15 1.341

C1: at (-1.422, -0.133, 1.567)
C2: at (-0.496, -0.828, 0.606)
O3: at (-0.838, -1.805, -0.026)
C4: at (0.886, -0.226, 0.428)
C5: at (0.816, 0.974, -0.476)
C6: at (0.717, 0.915, -1.810)
S7: at (0.620, -0.505, -2.827)
H8: at (-1.455, 0.935, 1.349)
H9: at (-1.038, -0.247, 2.581)
H10: at (-2.417, -0.560, 1.502)
H11: at (1.285, 0.070, 1.398)
H12: at (1.532, -0.992, -0.002)
H13: at (0.846, 1.955, -0.022)
H14: at (0.709, 1.831, -2.385)
H15: at (0.255, -1.384, -1.883)

C=C(/C=C\C#CC)C(F)(F)F

Bonds of each atom but hydrogen, with their lengths:
C1: C2 1.337, H12 1.078, H13 1.078
C2: C1 1.337, C3 1.463, C8 1.505
C3: C2 1.463, C4 1.347, H14 1.082
C4: C3 1.347, C5 1.420, H15 1.083
C5: C4 1.420, C6 1.209
C6: C5 1.209, C7 1.459
C7: C6 1.459, H16 1.088, H17 1.089, H18 1.089
C8: C2 1.505, F9 1.342, F10 1.341, F11 1.333
F9: C8 1.342
F10: C8 1.341
F11: C8 1.333

C1: at (1.399, -0.136, 0.658)
C2: at (0.429, 0.292, 1.473)
C3: at (-1.015, 0.220, 1.252)
C4: at (-1.669, -0.049, 0.105)
C5: at (-1.093, -0.317, -1.165)
C6: at (-0.668, -0.545, -2.274)
C7: at (-0.131, -0.815, -3.603)
C8: at (0.798, 0.912, 2.794)
F9: at (0.288, 0.208, 3.817)
F10: at (0.304, 2.154, 2.902)
F11: at (2.114, 0.992, 2.989)
H12: at (2.434, -0.028, 0.938)
H13: at (1.162, -0.599, -0.286)
H14: at (-1.628, 0.422, 2.120)
H15: at (-2.751, -0.057, 0.141)
H16: at (-0.139, 0.090, -4.207)
H17: at (0.895, -1.174, -3.542)
H18: at (-0.729, -1.569, -4.112)

CO/C(C[S@](C)=O)=N\CC#N

Bonds of each atom but hydrogen, with their lengths:
C1: O2 1.437, H12 1.084, H13 1.089, H14 1.086
O2: C1 1.437, C3 1.342
C3: O2 1.342, C4 1.495, N8 1.275
C4: C3 1.495, S5 1.835, H15 1.086, H16 1.088
S5: C4 1.835, C6 1.791, O7 1.483
C6: S5 1.791, H17 1.087, H18 1.086, H19 1.088
O7: S5 1.483
N8: C3 1.275, C9 1.459
C9: N8 1.459, C10 1.470, H20 1.087, H21 1.090
C10: C9 1.470, N11 1.155
N11: C10 1.155

C1: at (1.590, 1.812, -0.061)
O2: at (1.198, 0.508, -0.521)
C3: at (0.628, -0.362, 0.327)
C4: at (0.127, 0.078, 1.665)
S5: at (-1.487, 0.950, 1.661)
C6: at (-2.332, -0.086, 0.469)
O7: at (-1.300, 2.276, 1.023)
N8: at (0.441, -1.578, -0.007)
C9: at (0.890, -1.952, -1.344)
C10: at (-0.066, -1.482, -2.357)
N11: at (-0.848, -1.109, -3.121)
H12: at (1.983, 2.310, -0.940)
H13: at (2.377, 1.723, 0.686)
H14: at (0.734, 2.356, 0.327)
H15: at (-0.023, -0.809, 2.274)
H16: at (0.797, 0.765, 2.178)
H17: at (-2.285, -1.124, 0.789)
H18: at (-3.360, 0.265, 0.448)
H19: at (-1.873, 0.036, -0.510)
H20: at (0.939, -3.036, -1.400)
H21: at (1.870, -1.541, -1.587)

NCCNC(=O)[C@H](N)c1cccs1

Bonds of each atom but hydrogen, with their lengths:
N1: C2 1.462, H14 1.010, H15 1.012
C2: N1 1.462, C3 1.515, H16 1.094, H17 1.090
C3: C2 1.515, N4 1.446, H18 1.088, H19 1.094
N4: C3 1.446, C5 1.344, H20 1.008
C5: N4 1.344, O6 1.223, C7 1.538
O6: C5 1.223
C7: C5 1.538, N8 1.453, C9 1.496, H21 1.099
N8: C7 1.453, H22 1.009, H23 1.013
C9: C7 1.496, C10 1.370, S13 1.719
C10: C9 1.370, C11 1.422, H24 1.080
C11: C10 1.422, C12 1.365, H25 1.080
C12: C11 1.365, S13 1.712, H26 1.077
S13: C9 1.719, C12 1.712

N1: at (0.075, 1.606, -2.470)
C2: at (-0.208, 0.301, -3.066)
C3: at (-1.102, -0.494, -2.136)
N4: at (-0.488, -0.572, -0.829)
C5: at (-0.886, -1.481, 0.077)
O6: at (-1.721, -2.344, -0.154)
C7: at (-0.175, -1.452, 1.441)
N8: at (-1.172, -1.813, 2.435)
C9: at (0.459, -0.139, 1.778)
C10: at (1.731, 0.284, 1.495)
C11: at (1.969, 1.627, 1.896)
C12: at (0.870, 2.190, 2.478)
S13: at (-0.449, 1.101, 2.549)
H14: at (0.773, 2.103, -3.004)
H15: at (-0.758, 2.181, -2.466)
H16: at (-0.686, 0.355, -4.049)
H17: at (0.740, -0.223, -3.185)
H18: at (-1.258, -1.503, -2.511)
H19: at (-2.087, -0.022, -2.066)
H20: at (0.080, 0.210, -0.544)
H21: at (0.635, -2.188, 1.342)
H22: at (-0.731, -2.164, 3.272)
H23: at (-1.760, -2.539, 2.043)
H24: at (2.464, -0.349, 1.017)
H25: at (2.910, 2.141, 1.769)
H26: at (0.776, 3.181, 2.889)